## Computed vibrations (gas phase, harmonic)

### CO[C@@H]1N[C@H]2[C@H](N(C)C)C[C@@](N)([Si](C)(C)C)CO[C@]2(N(C)C)O1, C15H34N4O3Si

Frequencies (harmonic, cm-1): 19, 37, 56, 71, 78, 90, 104, 111, 119, 139, 140, 147, 155, 161, 167, 178, 190, 191, 199, 202, 206, 224, 238, 248, 253, 256, 266, 274, 277, 289, 318, 324, 330, 373, 377, 399, 435, 446, 459, 476, 491, 517, 543, 583, 589, 637, 644, 664, 680, 694, 696, 733, 758, 763, 771, 802, 811, 826, 853, 860, 866, 890, 907, 938, 968, 989, 997, 1011, 1034, 1046, 1054, 1073, 1074, 1078, 1097, 1105, 1116, 1121, 1125, 1137, 1147, 1158, 1184, 1187, 1193, 1197, 1212, 1232, 1238, 1264, 1273, 1287, 1288, 1296, 1300, 1312, 1330, 1344, 1352, 1367, 1380, 1384, 1397, 1398, 1426, 1428, 1442, 1445, 1457, 1459, 1460, 1461, 1468, 1473, 1474, 1476, 1477, 1478, 1479, 1485, 1486, 1491, 1497, 1501, 1502, 1510, 1517, 1523, 1524, 1536, 1641, 2932, 2937, 2988, 3003, 3008, 3024, 3025, 3026, 3027, 3033, 3037, 3066, 3066, 3072, 3076, 3086, 3088, 3091, 3092, 3093, 3101, 3104, 3106, 3112, 3112, 3113, 3116, 3146, 3149, 3156, 3184, 3482, 3561, 3575
Zero-point energy: 13.650 eV
Entropy at 298.15 K (vibrations below 60 cm^-1 counted as 60): 740.2 J/(mol K)
Rotational constants (GHz): 0.339, 0.183, 0.162

### CO[C@@H]1N[C@H]2CC[C@@H]2[C@@H]1CC[C@@H]1CCC[C@@H]2O[C@@H](Br)C[C@H]3N[C@@]123, C18H29BrN2O2

Frequencies (harmonic, cm-1): 16, 28, 35, 46, 65, 84, 91, 97, 122, 160, 173, 181, 222, 231, 238, 266, 276, 291, 311, 322, 345, 357, 375, 381, 400, 453, 455, 468, 487, 510, 532, 573, 593, 597, 658, 672, 712, 719, 770, 775, 788, 799, 816, 834, 849, 861, 876, 899, 906, 916, 931, 944, 946, 969, 978, 1004, 1013, 1026, 1031, 1047, 1061, 1076, 1081, 1091, 1097, 1106, 1118, 1128, 1138, 1143, 1151, 1163, 1171, 1184, 1184, 1192, 1201, 1203, 1210, 1219, 1224, 1233, 1244, 1248, 1254, 1264, 1267, 1290, 1292, 1303, 1313, 1322, 1333, 1339, 1344, 1358, 1364, 1366, 1381, 1381, 1385, 1388, 1399, 1403, 1406, 1412, 1413, 1428, 1444, 1472, 1478, 1480, 1486, 1489, 1495, 1500, 1504, 1508, 1512, 1514, 1524, 2966, 2998, 3006, 3020, 3022, 3026, 3030, 3030, 3032, 3040, 3047, 3053, 3058, 3062, 3072, 3075, 3081, 3090, 3098, 3098, 3106, 3128, 3128, 3134, 3135, 3146, 3151, 3480, 3520
Zero-point energy: 12.524 eV
Entropy at 298.15 K (vibrations below 60 cm^-1 counted as 60): 640.6 J/(mol K)
Rotational constants (GHz): 0.586, 0.085, 0.081

### CO[C@@H]1N[C@@H]2CCC[C@@H]([N+](=O)[O-])[C@@H]2c2c(C(F)F)ccnc21, C14H17F2N3O3

Frequencies (harmonic, cm-1): 29, 48, 51, 54, 70, 95, 104, 129, 141, 165, 190, 211, 237, 251, 261, 300, 312, 321, 323, 358, 387, 408, 431, 461, 486, 498, 543, 558, 566, 591, 629, 667, 693, 726, 748, 785, 800, 819, 848, 854, 882, 895, 905, 918, 953, 973, 997, 1002, 1016, 1018, 1074, 1081, 1084, 1103, 1112, 1124, 1134, 1147, 1186, 1195, 1215, 1220, 1231, 1245, 1254, 1266, 1267, 1296, 1301, 1328, 1346, 1356, 1371, 1374, 1379, 1383, 1398, 1405, 1408, 1414, 1417, 1426, 1458, 1479, 1482, 1494, 1498, 1505, 1509, 1514, 1518, 1604, 1621, 1642, 2972, 3014, 3026, 3031, 3045, 3056, 3076, 3086, 3092, 3095, 3108, 3140, 3146, 3146, 3184, 3229, 3609
Zero-point energy: 8.532 eV
Entropy at 298.15 K (vibrations below 60 cm^-1 counted as 60): 594.5 J/(mol K)
Rotational constants (GHz): 0.358, 0.290, 0.228

### CO[C@@H]1N[C@@H]2CCC[C@H]([N+](=O)[O-])[C@H]2c2c(C(F)F)ccnc21, C14H17F2N3O3

Frequencies (harmonic, cm-1): 28, 35, 68, 73, 88, 97, 111, 132, 136, 150, 191, 198, 227, 268, 283, 300, 317, 330, 347, 369, 381, 405, 425, 446, 498, 517, 536, 555, 582, 589, 617, 683, 688, 706, 755, 774, 812, 818, 845, 861, 876, 885, 913, 922, 964, 979, 992, 1004, 1011, 1032, 1072, 1074, 1106, 1119, 1134, 1140, 1148, 1156, 1167, 1182, 1187, 1212, 1221, 1234, 1264, 1271, 1283, 1292, 1294, 1321, 1347, 1358, 1364, 1373, 1382, 1387, 1390, 1394, 1406, 1410, 1415, 1438, 1463, 1467, 1480, 1490, 1496, 1498, 1508, 1511, 1524, 1607, 1612, 1634, 2989, 3013, 3029, 3036, 3039, 3043, 3070, 3087, 3090, 3094, 3103, 3150, 3151, 3156, 3186, 3235, 3580
Zero-point energy: 8.536 eV
Entropy at 298.15 K (vibrations below 60 cm^-1 counted as 60): 589.3 J/(mol K)
Rotational constants (GHz): 0.348, 0.298, 0.207

### CO[C@@H]1N[C@@H]2CS[C@@H](Cl)CCC[C@@H]2[C@H]1[C@@H](O)c1ncn[nH]1, C13H21ClN4O2S

Frequencies (harmonic, cm-1): 26, 38, 48, 70, 71, 100, 125, 144, 157, 162, 179, 198, 202, 210, 241, 255, 271, 284, 299, 317, 339, 361, 396, 412, 442, 453, 506, 522, 556, 610, 655, 663, 669, 695, 715, 728, 768, 793, 800, 817, 832, 848, 907, 910, 918, 944, 960, 965, 984, 997, 1042, 1044, 1063, 1071, 1082, 1108, 1109, 1124, 1128, 1138, 1145, 1168, 1180, 1187, 1200, 1207, 1211, 1220, 1228, 1242, 1265, 1266, 1292, 1296, 1305, 1324, 1333, 1342, 1349, 1358, 1362, 1373, 1376, 1388, 1397, 1405, 1408, 1424, 1454, 1458, 1464, 1477, 1485, 1496, 1504, 1509, 1516, 1526, 1599, 3014, 3014, 3031, 3035, 3037, 3042, 3046, 3052, 3056, 3071, 3083, 3089, 3101, 3102, 3112, 3113, 3153, 3273, 3489, 3563, 3800
Zero-point energy: 9.577 eV
Entropy at 298.15 K (vibrations below 60 cm^-1 counted as 60): 610.8 J/(mol K)
Rotational constants (GHz): 0.504, 0.132, 0.123

### CO[C@@H]1N[C@@H]2CS[C@@H](Cl)CCC[C@H]2[C@@H]1[C@H](O)c1ncn[nH]1, C13H21ClN4O2S

Frequencies (harmonic, cm-1): 30, 40, 44, 51, 67, 92, 104, 114, 155, 178, 183, 207, 211, 217, 244, 256, 278, 290, 312, 333, 353, 368, 404, 412, 456, 470, 496, 524, 590, 600, 636, 656, 662, 692, 716, 748, 757, 768, 774, 807, 844, 849, 884, 892, 905, 911, 937, 978, 981, 1008, 1038, 1045, 1059, 1067, 1089, 1108, 1114, 1119, 1123, 1149, 1153, 1157, 1175, 1184, 1200, 1207, 1220, 1226, 1255, 1262, 1266, 1269, 1286, 1290, 1304, 1310, 1326, 1342, 1352, 1369, 1374, 1384, 1386, 1392, 1396, 1405, 1415, 1433, 1457, 1464, 1471, 1481, 1486, 1490, 1496, 1503, 1513, 1518, 1584, 3008, 3013, 3031, 3035, 3037, 3043, 3050, 3055, 3066, 3071, 3074, 3084, 3088, 3092, 3093, 3138, 3143, 3271, 3584, 3676, 3685
Zero-point energy: 9.580 eV
Entropy at 298.15 K (vibrations below 60 cm^-1 counted as 60): 612.6 J/(mol K)
Rotational constants (GHz): 0.521, 0.141, 0.134